Calculated tautomeric equilibria (isolated molecules, 298.15 K, machine-learned potential, ±0.5 kcal/mol):

tautomer A: tautomer B | ΔH (A to B) (kcal/mol) | ΔG (A to B) (kcal/mol)
- CN(C)c1ccc(C(N)=O)nn1: CN(C)c1ccc(C(=N)O)nn1 | 14.4 | 14.7